## Bonds broken and formed (calculated, isolated molecules, 298.15 K, bond dissociation enthalpies in kJ/mol, ±2 kJ/mol)

COP(=O)(OC)OC[N+](=O)[O-] + ClCl -> COP(=O)(OCCl)OC[N+](=O)[O-] + Cl
Broken: C-H in COP(=O)(OC)OC[N+](=O)[O-] 422.7, Cl-Cl in ClCl 242.0
Formed: C-Cl in COP(=O)(OCCl)OC[N+](=O)[O-] 354.1, H-Cl in Cl 431.1
ΔH = 664.7 - 785.2 = -120.5 kJ/mol